## Computed heats of reaction (gas phase, 298.15 K, from a machine-learned potential, ±0.04 eV)

reaction: type | reaction enthalpy (eV)
CNC(=O)c1ccc2cccc(C(C)(C)C)c2c1 + water, O -> CC(C)(C)c1cccc2ccc(C(=O)O)cc12 + methylamine, CN: reverse of the condensation of the acid with methylamine | 0.244
Cc1ccc2cccc(C(C)(C)C)c2c1 + fluoroform, FC(F)F -> CC(C)(C)c1cccc2ccc(C(F)(F)F)cc12 + methane, C: reverse of the exchange of groups with methane | -0.256
CC(C)(C)c1cccc2ccc(C(N)=O)c(Cl)c12 + hydrogen chloride, Cl -> CC(C)(C)c1cccc2ccc(C(N)=O)cc12 + chlorine, ClCl: reverse of the chlorination of the aromatic ring | 0.499
CCCc1ccc2cccc(C(C)(C)C)c2c1 -> CC(C)(C)c1cccc2ccc(C3CC3)cc12 + hydrogen, [H][H]: reverse of the opening of the three-membered ring with hydrogen | 1.556
CC(C)(C)c1cccc2ccc(C(O)O)cc12 -> CC(C)(C)c1cccc2ccc(C=O)cc12 + water, O: reverse of the hydration of the carbonyl group | 0.131
CC(C)(C)c1cccc2c(Cl)cc(CO)cc12 + hydrogen chloride, Cl -> CC(C)(C)c1cccc2ccc(CO)cc12 + chlorine, ClCl: reverse of the chlorination of the aromatic ring | 1.253